Relaxed molecules: calculated positions (Å); atoms in no particular order

atom x y z
C1 1.20 2.53 -1.26
H2 2.08 1.91 -1.14
C3 0.20 -4.08 1.22
O4 1.45 -2.64 -0.60
C5 -0.53 -1.51 0.67
H6 -1.19 -1.80 1.49
C7 -1.07 3.14 -0.37
H8 0.79 2.35 -2.25
H9 -1.54 2.95 -1.33
O10 -1.10 -1.89 -0.54
H11 1.51 3.58 -1.21
H12 -0.60 -4.24 0.50
S13 1.02 -2.53 0.83
H14 -0.19 -4.03 2.24
H15 -0.69 0.45 -1.18
C16 0.15 2.23 -0.19
H17 -1.80 2.96 0.42
C18 -0.25 0.79 -0.25
H19 -0.77 4.19 -0.34
H20 -0.35 -2.09 -1.13
H21 0.95 -4.86 1.15
H22 0.59 2.42 0.79
C23 -0.14 -0.07 0.76
H24 0.29 0.25 1.70

SMILES: CC(C)/C=C/[C@@H](O)[S@@](C)=O

---

atom x y z
C1 -1.39 -1.34 -0.70
C2 2.40 2.50 0.92
C3 0.07 1.94 0.37
H4 0.07 -1.74 -2.31
C5 -0.26 -0.35 -0.60
H6 0.63 -0.73 -0.12
H7 -0.28 2.96 0.40
H8 -1.07 -0.37 -2.67
C9 -1.22 -2.71 -0.09
C10 1.26 1.64 1.24
H11 1.57 0.60 1.15
H12 -2.39 -0.93 -0.62
C13 -1.47 -2.69 1.36
C14 3.32 3.22 0.63
H15 4.14 3.86 0.39
H16 -1.90 -3.43 -0.55
C17 -0.58 1.07 -0.41
H18 -1.43 1.43 -0.97
H19 1.00 1.80 2.29
H20 -0.20 -3.07 -0.26
N21 -1.67 -2.66 2.49
C22 -0.61 -1.00 -1.93

SMILES: C#CC/C=C\[C@@H]1C[C@H]1CC#N